Computed conformers (gas phase, atoms numbered as in the SMILES, hydrogens last, ±0.1 kcal/mol)

**Nc1ccccc1CC(=O)[C@@H]1CCCC[C@@H]2CCSC[C@@H]2C1**

conformer  shape                                                                                                                                                 ΔE (kcal/mol)
1          H23-N1-C2-C3 -147°; C6-C7-C8-C9 105°; C7-C8-C9-O10 95°; C8-C9-C11-C12 -87°; C15 on C16 equatorial; C22 on C21 axial; hydrogen bond N1-H···O10 2.08 Å  0.00
2          H23-N1-C2-C3 -144°; C6-C7-C8-C9 106°; C7-C8-C9-O10 78°; C8-C9-C11-C12 174°; C15 on C16 equatorial; C22 on C21 axial; hydrogen bond N1-H···O10 1.98 Å  3.51
3          H23-N1-C2-C3 -22°; C6-C7-C8-C9 57°; C7-C8-C9-O10 -115°; C8-C9-C11-C12 37°; C15 on C16 equatorial; C22 on C21 axial                                    4.21
4          H23-N1-C2-C3 -15°; C6-C7-C8-C9 111°; C7-C8-C9-O10 77°; C8-C9-C11-C12 -164°; hydrogen bond N1-H···O10 1.97 Å                                           4.59
5          H23-N1-C2-C3 -145°; C6-C7-C8-C9 110°; C7-C8-C9-O10 74°; C8-C9-C11-C12 -163°; hydrogen bond N1-H···O10 1.98 Å                                          4.61

**Nc1ccccc1CC(=O)[C@@H]1CCCC[C@H]2CCSC[C@@H]2C1**

conformer  shape                                                                                                                                                    ΔE (kcal/mol)
1          H23-N1-C2-C3 -146°; C6-C7-C8-C9 104°; C7-C8-C9-O10 91°; C8-C9-C11-C12 -77°; hydrogen bond N1-H···O10 2.06 Å                                              0.00
2          H23-N1-C2-C3 -6°; C6-C7-C8-C9 113°; C7-C8-C9-O10 12°; C8-C9-C11-C12 -90°; C15 on C16 equatorial; C22 on C21 equatorial; hydrogen bond N1-H···O10 2.20 Å  0.09
3          H23-N1-C2-C3 -149°; C6-C7-C8-C9 105°; C7-C8-C9-O10 105°; C8-C9-C11-C12 -131°; hydrogen bond N1-H···O10 2.15 Å                                            0.33
4          H23-N1-C2-C3 -18°; C6-C7-C8-C9 110°; C7-C8-C9-O10 103°; C8-C9-C11-C12 90°; hydrogen bond N1-H···O10 2.09 Å                                               0.80
5          H23-N1-C2-C3 -3°; C6-C7-C8-C9 121°; C7-C8-C9-O10 -8°; C8-C9-C11-C12 58°; C15 on C16 equatorial; C22 on C21 equatorial; hydrogen bond N1-H···O10 2.21 Å   1.47